## Geometry, calculated (isolated molecules, Å, at the energy minimum)

29
C12H12N2O3
H 0.7524 -2.5968 -1.8921
H -0.9885 -1.7921 -3.3747
C -3.4362 -0.3547 -1.5685
H 1.7758 2.7861 3.4106
O -5.2950 0.1401 -2.8379
H 1.5913 -0.2210 -2.1556
C -2.7905 -0.8737 -2.6781
C -0.8802 -1.3678 -1.2740
H -3.2899 -0.8775 -3.6339
O 4.4394 0.9110 3.0084
H -1.0848 -0.8299 0.7927
H 1.6984 1.5279 1.5835
H 2.8848 2.2447 4.6886
N 2.5751 1.0623 1.7323
H 0.6440 -2.3649 -0.1477
C -1.5068 -1.3801 -2.5192
C 2.9795 0.0786 0.8209
C 0.5317 -1.8685 -1.1102
C 1.5196 -0.7282 -1.1979
C -1.5639 -0.8387 -0.1775
C -2.8464 -0.3297 -0.3133
C 2.8091 2.5415 3.6462
H 3.9605 -0.3248 1.0279
O -5.3345 0.6491 -0.7327
C 3.3651 1.4332 2.7898
H 3.4250 3.4275 3.5051
N -4.7917 0.1852 -1.7250
H -3.3906 0.0776 0.5241
C 2.2474 -0.3163 -0.1919
SMILES: CC(=O)NC=C=CCc1ccc([N+](=O)[O-])cc1

21
C10H8FNO
H -1.2845 2.8554 -2.7756
N 2.3092 -2.1211 -1.6826
H 1.2515 -1.5137 3.1589
H -0.1649 2.6621 -0.6294
C -0.0929 1.8697 -1.3639
H -2.7311 -1.0572 1.6947
C 0.1874 0.0161 0.3078
C 1.5828 -1.2300 -1.8439
O 0.7787 -0.2425 -2.0443
F -1.2464 -1.9824 3.5816
H -1.8660 0.1652 -0.3003
C 1.0649 -0.4579 1.2798
H -0.6465 1.1926 -3.2801
H 2.1295 -0.3063 1.1629
C 0.5884 -1.1362 2.3956
C -1.6750 -0.8784 1.5596
C 0.7256 0.7038 -0.9152
C -0.7084 1.9739 -2.5380
C -0.7748 -1.3314 2.5097
C -1.1831 -0.2001 0.4543
H 1.7553 1.0184 -0.7314
SMILES: C=C[C@H](OC#N)c1ccc(F)cc1

19
C8H8BrNO
H -3.4050 1.7293 -1.0663
N -1.4722 1.2538 -0.5823
H 3.9309 -0.3721 0.8429
C -0.8324 -0.9205 0.3392
O 3.5944 1.4642 0.0913
H -1.1171 1.9586 -1.2060
C 3.2161 0.3730 0.4514
C 1.4801 -1.3463 0.8801
C 0.8249 0.7751 -0.0789
C 1.8077 -0.0753 0.4137
H -1.8491 -1.2791 0.2834
H 1.1129 1.7602 -0.4238
H -3.2149 0.3362 0.0357
Br -3.0680 -0.3897 -2.3493
H -0.1182 -2.7457 1.1867
C 0.1553 -1.7595 0.8403
H 2.2538 -1.9987 1.2621
C -2.7956 0.8755 -0.8041
C -0.5034 0.3611 -0.1161
SMILES: O=Cc1cccc(NCBr)c1

40
C15H22N2O
N -0.9310 -0.2208 3.4227
H 0.5643 -3.7090 2.1778
C 1.7750 2.7447 -3.2934
H -0.9694 -3.6013 1.3267
C -0.0108 -1.6874 1.6597
C -0.4837 -1.4591 3.1018
H 1.0187 -1.3163 1.6535
C -2.3266 -1.1404 0.6592
H -3.1645 0.5186 -0.4597
H -0.4555 -1.4913 -0.3890
H 2.0196 -0.4131 -0.0341
H 0.5391 -3.3746 0.4347
C 1.4843 0.0941 -2.5321
H -1.8664 2.0833 0.7499
C 0.0382 -3.1877 1.3846
H 2.1725 3.1329 -1.2228
H 0.6422 2.2273 0.6488
C 1.7826 1.0494 -1.5620
C 1.9290 2.3790 -1.9617
H 0.9093 0.9249 1.7911
H 1.8982 3.7783 -3.5854
C 1.3275 0.4544 -3.8673
O -0.3795 -2.3421 3.9383
H 1.0977 -0.3015 -4.6050
C 0.7245 1.1400 0.7378
H 1.3764 -0.9431 -2.2391
H -3.7397 0.4511 1.2155
H 2.8257 1.1065 0.2984
C -2.8765 0.2889 0.5725
H -1.2604 -0.1160 4.3664
H -0.7011 0.6938 -0.7799
H -1.2424 0.4373 2.7104
C -0.7883 -0.9928 0.5227
N -1.7413 1.1110 1.0036
H -2.7508 -1.7736 -0.1165
C 1.4703 1.7822 -4.2513
C 1.9127 0.6705 -0.1106
C -0.5926 0.5253 0.3016
H 1.3522 2.0647 -5.2877
H -2.5798 -1.5881 1.6197
SMILES: C[C@H](C(N)=O)[C@H]1CCN[C@H]1CCc1ccccc1

40
C15H22N2O
H 0.0487 3.9855 -0.6696
H -0.6191 4.6062 1.6335
C 1.6224 1.4894 1.0208
C -1.9044 -1.4180 -0.2106
H 2.9916 0.3185 -0.1303
H 2.0884 -1.9099 0.6848
H -0.3290 -2.7766 0.2311
H 0.8546 -1.0424 1.5781
H -0.1478 -0.9007 -3.1408
H -1.7012 1.1076 0.5309
C 1.1852 2.2748 -0.0470
C -0.4519 -2.6830 -1.9387
H -1.7335 0.3766 -1.4578
C 0.6129 -0.9807 -0.5501
H 2.0927 -1.9028 -1.5843
N 1.4000 -1.1848 -1.7753
C 0.4471 2.9730 2.5371
H 1.5837 1.2610 3.1527
C 1.2473 1.8578 2.3138
H -2.6127 -2.2443 -0.1233
H -3.3789 -0.0197 -0.9595
C 0.0021 3.7383 1.4630
O -1.7212 -1.5776 2.1672
C 2.4103 0.2294 0.7879
H 0.9585 -2.2036 -3.5696
H 0.1610 0.0104 -0.6373
H -1.5866 0.8838 2.2226
H 3.1107 0.0839 1.6116
H -2.5793 -0.9589 -2.2128
C 1.4884 -0.9941 0.6900
H 0.1742 3.2469 3.5471
H -1.4310 -2.8416 -2.3904
C 0.4406 -1.7281 -2.7391
C -1.8199 -0.8433 1.1987
N -1.8418 0.5104 1.3246
C -0.5282 -2.0340 -0.5422
H 1.4787 2.0046 -1.0540
C 0.3771 3.3877 0.1696
H 0.0349 -3.6562 -1.8672
C -2.4244 -0.4458 -1.2651
SMILES: C[C@H](C(N)=O)[C@H]1CCN[C@@H]1CCc1ccccc1